Bond strengths, calculated (isolated molecules, 298.15 K, some bonds left out, machine-learned potential, ±0.4 kcal/mol):

O=C(S)C=CCO

bond: radicals formed, bond dissociation enthalpy (kcal/mol)
- C-H: O=C(S)[C]=CCO + [H], 110.0
- C-H: O=C(S)C=[C]CO + [H], 107.4
- O-H: [O]CC=CC(=O)S + [H], 105.7
- C-C: [CH]=CC(=O)S + [CH2]O, 98.6
- C-C: O=[C]S + [CH]=CCO, 94.0
- S-H: O=C([S])C=CCO + [H], 88.6
- C-O: [CH2]C=CC(=O)S + [OH], 76.6
- C-S: O=[C]C=CCO + [SH], 74.1
- C-H: O=C(S)C=C[CH]O + [H], 69.0

CSC(Nc1cccs1)C(=O)O

- C-H: CSC(Nc1cc[c]s1)C(=O)O + [H], 117.7
- C-H: CSC(Nc1[c]ccs1)C(=O)O + [H], 116.9
- C-H: CSC(Nc1c[c]cs1)C(=O)O + [H], 114.7
- C-O: CSC([C]=O)Nc1cccs1 + [OH], 110.5
- C-N: CSC([NH])C(=O)O + [c]1cccs1, 102.7
- C-H: [CH2]SC(Nc1cccs1)C(=O)O + [H], 96.1
- N-H: CSC([N]c1cccs1)C(=O)O + [H], 80.8
- C-C: CS[CH]Nc1cccs1 + O=[C]O, 79.9
- C-H: CS[C](Nc1cccs1)C(=O)O + [H], 78.6
- C-S: [CH3] + O=C(O)C([S])Nc1cccs1, 76.2
- C-S: C[S] + O=C(O)[CH]Nc1cccs1, 51.5
- C-N: CS[CH]C(=O)O + [NH]c1cccs1, 50.5

CN=CC(C)=O

- C-H: CN=[C]C(C)=O + [H], 97.1
- C-H: [CH2]C(=O)C=NC + [H], 95.7
- C-C: CN=C[C]=O + [CH3], 88.5
- C-H: [CH2]N=CC(C)=O + [H], 85.7
- C-C: [CH]=NC + C[C]=O, 83.0
- C-N: [CH3] + CC(=O)C=[N], 75.4

N#CCC(N)CF

- C-C: [C]#N + [CH2]C(N)CF, 120.6
- C-F: [CH2]C(N)CC#N + [F], 112.7
- N-H: N#CCC([NH])CF + [H], 101.8
- C-H: N#CCC(N)[CH]F + [H], 100.7
- C-H: N#C[CH]C(N)CF + [H], 93.7
- C-H: N#CC[C](N)CF + [H], 90.8
- C-N: N#CC[CH]CF + [NH2], 88.9
- C-C: N#CC[CH]N + [CH2]F, 84.9
- C-C: [CH2]C#N + N[CH]CF, 75.1